**Deprotonation enthalpies (calculated, gas phase, 298.15 K, from a machine-learned potential, ±0.02 eV)**

CC(C)(C)C(=O)C(=O)S

| ion formed | atom | deprotonation enthalpy (eV) |
| --- | --- | --- |
| CC(C)(C)C(=O)C(=O)[S-] | S | 14.148 |

CC(C)CCC(C)C=O

| ion formed | atom | deprotonation enthalpy (eV) |
| --- | --- | --- |
| C[C-](C=O)CCC(C)C | C | 15.741 |

N#CC(CF)CCF

| ion formed | atom | deprotonation enthalpy (eV) |
| --- | --- | --- |
| N#C[C-](CF)CCF | C | 15.291 |

NC(=O)COCB(O)O

| ion formed | atom | deprotonation enthalpy (eV) |
| --- | --- | --- |
| NC(=O)COCB([O-])O | O | 14.764 |
| [NH-]C(=O)COCB(O)O | N | 14.980 |
| NC(=O)[CH-]OCB(O)O | C | 15.853 |